# Proton affinities of Nc1nc([N+](=O)[O-])co1 (calculated, isolated molecules, 298.15 K, ±0.02 eV)

ion formed,atom,proton affinity (eV)
Nc1[nH+]c([N+](=O)[O-])co1,N,8.927
[NH3+]c1nc([N+](=O)[O-])co1,N,7.796